# Proton affinities of CC(=O)OC1CCC(Br)C1, calculated (isolated molecules, 298.15 K, ±0.5 kcal/mol)

ion formed: atom, proton affinity (kcal/mol)
CC(=[OH+])OC1CCC(Br)C1: O, 200.7
CC(=O)[OH+]C1CCC(Br)C1: O, 188.2